A relaxed molecule: calculated positions (Å); atoms in the order of the SMILES, hydrogens last

## CC(=O)CCC(=O)C(=O)C[Si](C)(C)C

C1: at (3.640, 0.749, -2.381)
C2: at (2.740, -0.143, -1.572)
O3: at (1.630, -0.454, -1.949)
C4: at (3.292, -0.639, -0.250)
C5: at (2.222, -1.278, 0.607)
C6: at (1.186, -0.271, 1.030)
O7: at (1.336, 0.925, 0.925)
C8: at (-0.100, -0.841, 1.656)
O9: at (-0.158, -2.037, 1.859)
C10: at (-1.195, 0.117, 1.931)
Si11: at (-2.357, 0.317, 0.434)
C12: at (-3.695, 1.504, 0.965)
C13: at (-3.074, -1.356, 0.037)
C14: at (-1.415, 1.002, -1.015)
H15: at (4.634, 0.312, -2.471)
H16: at (3.747, 1.701, -1.860)
H17: at (3.210, 0.918, -3.363)
H18: at (4.085, -1.356, -0.477)
H19: at (3.765, 0.199, 0.263)
H20: at (1.719, -2.092, 0.087)
H21: at (2.647, -1.715, 1.514)
H22: at (-0.792, 1.102, 2.165)
H23: at (-1.797, -0.262, 2.758)
H24: at (-4.251, 1.119, 1.822)
H25: at (-4.406, 1.671, 0.155)
H26: at (-3.274, 2.471, 1.244)
H27: at (-2.290, -2.065, -0.229)
H28: at (-3.767, -1.290, -0.804)
H29: at (-3.616, -1.765, 0.889)
H30: at (-2.098, 1.202, -1.844)
H31: at (-0.648, 0.316, -1.376)
H32: at (-0.919, 1.938, -0.752)